## Conformers (computed, isolated molecules, atoms numbered as in the SMILES, hydrogens last, from a machine-learned potential, ±0.004 eV)

### CC[C@@H]1CCC(=O)[C@H](C#N)C1

conformer,shape,energy above the lowest (eV)
1,C1-C2-C3-C4 -174°,0.000
2,C1-C2-C3-C4 -63°,0.000
3,C1-C2-C3-C4 63°,0.035
4,C1-C2-C3-C4 -59°,0.153
5,C1-C2-C3-C4 -179°,0.155

### CC[C@@H]1CCC(=O)[C@@H](C(=O)O)C1

conformer,shape,energy above the lowest (eV)
1,C1-C2-C3-C4 -173°; C6-C8-C9-O10 15°; C8-C9-O11-H24 -179°,0.000
2,C1-C2-C3-C4 -63°; C6-C8-C9-O10 14°; C8-C9-O11-H24 -180°,0.002
3,C1-C2-C3-C4 -62°; C6-C8-C9-O10 -177°; C8-C9-O11-H24 -2°; hydrogen bond O11-H···O7 1.70 Å,0.006
4,C1-C2-C3-C4 63°; C6-C8-C9-O10 15°; C8-C9-O11-H24 -180°,0.039
5,C1-C2-C3-C4 63°; C6-C8-C9-O10 142°; C8-C9-O11-H24 -177°,0.041

### CC[C@@H]1CCC(=O)[C@@H](C(C)(C)C)C1

conformer,shape,energy above the lowest (eV)
1,C1-C2-C3-C4 -178°; C6-C8-C9-C10 -175°,0.000
2,C1-C2-C3-C4 -63°; C6-C8-C9-C10 -58°,0.012
3,C1-C2-C3-C4 -174°; C6-C8-C9-C10 -43°,0.061
4,C1-C2-C3-C4 -64°; C6-C8-C9-C10 -43°,0.064
5,C1-C2-C3-C4 -177°; C6-C8-C9-C10 -60°,0.075

### CC[C@@H]1CCC(=O)[C@H](C(C)(C)C)C1

conformer,shape,energy above the lowest (eV)
1,C1-C2-C3-C4 -173°; C6-C8-C9-C10 57°,0.000
2,C1-C2-C3-C4 -62°; C6-C8-C9-C10 -65°,0.000
3,C1-C2-C3-C4 63°; C6-C8-C9-C10 -64°,0.037
4,C1-C2-C3-C4 -60°; C6-C8-C9-C10 -52°,0.103
5,C1-C2-C3-C4 -169°; C6-C8-C9-C10 69°,0.112